**Reaction energies, calculated (gas phase, 298.15 K, from a machine-learned potential, ±3 kJ/mol)**

reaction	type	ΔH (kJ/mol)	ΔG (kJ/mol)	log10 K
NC(C(=O)OCC=O)C(F)(F)F + chlorine (ClCl) -> NC(Cl)(C(=O)OCC=O)C(F)(F)F + hydrogen chloride (Cl)	chlorination of a saturated carbon	-112.6	-107.0	18.8
CC(=O)OC1CCC(=O)C(O)C1 -> CC(=O)OC1C=CC(=O)CC1 + water (O)	loss of water	44.2	-5.0	0.9
CC1CCCC(Cl)C1 -> CC1C=CCCC1 + hydrogen chloride (Cl)	loss of hydrogen chloride	71.5	25.5	-4.5
Cc1cccc(NCC(=O)O)c1 + nitric acid (O[N+](=O)[O-]) -> Cc1cccc(NCC(=O)O)c1[N+](=O)[O-] + water (O)	nitration of the aromatic ring with nitric acid	-119.6	-109.2	19.1